## Computed reaction thermochemistry (gas phase, 298.15 K, ±3 kJ/mol)

| reaction | type | heat of reaction (kJ/mol) | Gibbs energy of reaction (kJ/mol) |
| --- | --- | --- | --- |
| CP(C)(=O)c1ccc(C2CC2)c(Cl)c1 + Cl → CP(C)(=O)c1ccc(C2CC2)cc1 + ClCl | reverse of the chlorination of the aromatic ring | 120 | 118 |
| CP(C)(=O)c1ccc(C2(Cl)CC2)cc1 + Cl → CP(C)(=O)c1ccc(C2CC2)cc1 + ClCl | reverse of the chlorination of a saturated carbon | 116 | 114 |
| CP(C)(=O)c1ccc(C2CC2)cc1Cl + Cl → CP(C)(=O)c1ccc(C2CC2)cc1 + ClCl | reverse of the chlorination of the aromatic ring | 122 | 119 |
| CC(C)c1ccc(P(C)(C)=O)cc1 → CP(C)(=O)c1ccc(C2CC2)cc1 + [H][H] | reverse of the opening of the three-membered ring with hydrogen | 153 | 120 |
| CP(C)(=O)c1ccc(C2CC2Cl)cc1 + Cl → CP(C)(=O)c1ccc(C2CC2)cc1 + ClCl | reverse of the chlorination of a saturated carbon | 113 | 112 |
| CCCc1ccc(P(C)(C)=O)cc1 → CP(C)(=O)c1ccc(C2CC2)cc1 + [H][H] | reverse of the opening of the three-membered ring with hydrogen | 149 | 118 |
| CP(C)(=O)c1ccc(C2CC2)c([N+](=O)[O-])c1 + O → CP(C)(=O)c1ccc(C2CC2)cc1 + O[N+](=O)[O-] | reverse of the nitration of the aromatic ring with nitric acid | 114 | 107 |
| CP(C)(=O)c1ccc(C2CC2)cc1[N+](=O)[O-] + O → CP(C)(=O)c1ccc(C2CC2)cc1 + O[N+](=O)[O-] | reverse of the nitration of the aromatic ring with nitric acid | 115 | 107 |